Computed electron affinities of radicals (isolated molecules, 298.15 K, from a machine-learned potential, ±0.02 eV)

radical: anion, electron affinity (eV)
- [O]C(=O)C[SiH2]OCCCO: O=C([O-])C[SiH2]OCCCO, 4.070
- O=C(O)[CH][SiH2]OCCCO: O=C(O)[CH-][SiH2]OCCCO, 3.031
- [O]C(=O)[SiH2]OCS: O=C([O-])[SiH2]OCS, 3.336
- O=C(O)[SiH2]OC[S]: O=C(O)[SiH2]OC[S-], 3.406
- O=C[CH]O[SiH2]B(O)O: O=C[CH-]O[SiH2]B(O)O, 2.014
- O=C[CH]O[SiH2]CO: O=C[CH-]O[SiH2]CO, 2.178